Geometry, computed (gas phase, Å, at the energy minimum)

C1CCN[C@H]2NCN[C@@H]3CCCC[C@]23CC1, C13H25N3

41
C1CCN[C@H]2NCN[C@@H]3CCCC[C@]23CC1
C -2.53 -1.20 1.69
C -3.41 -0.09 1.12
C -2.61 0.97 0.37
N -1.42 1.36 1.12
C -0.19 1.45 0.35
N 0.72 2.22 1.18
C 1.97 2.52 0.48
N 2.43 1.45 -0.41
C 1.94 0.15 0.04
C 2.70 -0.97 -0.67
C 2.27 -1.16 -2.11
C 0.77 -1.39 -2.18
C 0.03 -0.22 -1.56
C 0.38 0.05 -0.08
C -0.06 -1.09 0.86
C -1.45 -1.74 0.74
H -2.05 -0.85 2.60
H -3.19 -2.03 1.98
H -4.15 -0.50 0.43
H -3.97 0.38 1.94
H -2.30 0.56 -0.59
H -3.24 1.83 0.15
H -1.55 2.26 1.56
H -0.33 2.05 -0.57
H 0.91 1.70 2.03
H 1.85 3.43 -0.11
H 2.72 2.71 1.25
H 2.10 1.64 -1.35
H 2.19 0.09 1.10
H 2.54 -1.91 -0.13
H 3.76 -0.73 -0.60
H 2.82 -1.99 -2.56
H 2.53 -0.27 -2.70
H 0.45 -1.52 -3.22
H 0.52 -2.32 -1.65
H -1.04 -0.36 -1.67
H 0.27 0.68 -2.14
H 0.67 -1.89 0.72
H 0.07 -0.74 1.88
H -1.32 -2.80 0.98
H -1.81 -1.73 -0.29

Rotational constants (GHz): 0.807, 0.466, 0.355

C1CCN[C@H]2NCN[C@@H]3CCCC[C@@]23CC1, C13H25N3

41
C1CCN[C@H]2NCN[C@@H]3CCCC[C@@]23CC1
C 1.77 2.21 -0.57
C 2.73 1.54 0.42
C 2.14 1.44 1.84
N 0.75 1.04 1.80
C 0.51 -0.26 1.23
N -0.12 -1.16 2.20
C -0.03 -2.56 1.74
N -0.35 -2.68 0.32
C -1.16 -1.55 -0.09
C -1.96 -1.76 -1.36
C -2.96 -0.60 -1.48
C -2.29 0.77 -1.35
C -1.41 0.89 -0.10
C -0.36 -0.22 -0.07
C 0.61 -0.10 -1.27
C 1.15 1.30 -1.63
H 0.98 2.70 0.00
H 2.30 3.01 -1.10
H 3.67 2.09 0.49
H 3.00 0.54 0.07
H 2.77 0.77 2.44
H 2.18 2.43 2.30
H 0.29 1.14 2.69
H 1.48 -0.68 0.94
H 0.37 -1.07 3.08
H 0.97 -2.98 1.90
H -0.74 -3.14 2.33
H 0.51 -2.70 -0.22
H -1.91 -1.44 0.71
H -1.32 -1.81 -2.24
H -2.49 -2.71 -1.29
H -3.50 -0.66 -2.43
H -3.70 -0.71 -0.69
H -1.69 0.96 -2.24
H -3.06 1.55 -1.33
H -2.03 0.80 0.80
H -0.95 1.87 -0.06
H 1.46 -0.77 -1.09
H 0.14 -0.47 -2.17
H 0.36 1.86 -2.12
H 1.91 1.13 -2.41

Rotational constants (GHz): 0.757, 0.506, 0.376

C1CCN[C@H]2OCCC[C@H]2CC1, C10H19NO

31
C1CCN[C@H]2OCCC[C@H]2CC1
C 1.73 1.46 1.32
C 0.52 1.80 2.17
C -0.71 0.94 1.91
N -0.38 -0.49 1.79
C -0.49 -1.09 0.49
O -1.81 -0.87 -0.03
C -2.07 -1.69 -1.16
C -1.10 -1.40 -2.29
C 0.33 -1.54 -1.78
C 0.56 -0.67 -0.54
C 0.54 0.82 -0.91
C 1.58 1.68 -0.18
H 2.57 2.07 1.66
H 2.00 0.43 1.52
H 0.24 2.85 2.03
H 0.80 1.69 3.22
H -1.40 1.05 2.75
H -1.26 1.28 1.03
H -0.95 -1.02 2.43
H -0.37 -2.17 0.65
H -3.10 -1.49 -1.45
H -1.99 -2.74 -0.87
H -1.27 -0.38 -2.66
H -1.28 -2.08 -3.12
H 1.05 -1.27 -2.56
H 0.51 -2.59 -1.52
H 1.54 -0.92 -0.12
H 0.73 0.92 -1.98
H -0.46 1.22 -0.76
H 2.56 1.47 -0.64
H 1.37 2.73 -0.38

Rotational constants (GHz): 1.631, 0.753, 0.596

C1CCN[C@H]2SCCC[C@@H]2CC1, C10H19NS

31
C1CCN[C@H]2SCCC[C@@H]2CC1
C -1.46 -0.27 2.24
C -2.14 -1.37 1.42
C -1.74 -1.46 -0.04
N -0.31 -1.78 -0.21
C 0.52 -0.76 -0.80
S 0.01 -0.54 -2.57
C 1.17 0.75 -3.05
C 1.08 1.96 -2.13
C 1.41 1.59 -0.69
C 0.48 0.56 -0.04
C 0.90 0.43 1.43
C 0.06 -0.44 2.37
H -1.91 -0.29 3.23
H -1.70 0.71 1.82
H -3.23 -1.22 1.46
H -1.94 -2.33 1.90
H -1.98 -0.54 -0.57
H -2.33 -2.25 -0.52
H -0.20 -2.64 -0.73
H 1.55 -1.13 -0.81
H 2.19 0.35 -3.05
H 0.92 1.01 -4.08
H 1.77 2.73 -2.48
H 0.07 2.37 -2.19
H 1.39 2.50 -0.08
H 2.44 1.21 -0.65
H -0.54 0.96 -0.09
H 0.91 1.45 1.83
H 1.94 0.08 1.46
H 0.31 -1.49 2.24
H 0.36 -0.17 3.39

Rotational constants (GHz): 1.372, 0.626, 0.486